# Conformers of C=C[C@H]1[C@H](Br)CN[C@H](Cl)[C@@]1(Br)/C=C/c1ccc(F)s1, calculated (gas phase, atoms numbered as in the SMILES, hydrogens last, from a machine-learned potential, ±0.4 kJ/mol)

conformer,shape,relative energy (kJ/mol)
1,C1-C2-C3-C4 122°; C8-C10-C12-C13 -109°; C12-C13-C14-C15 179°; C2 on C3 equatorial; Br5 on C4 equatorial; Cl9 on C8 axial; Br11 on C10 equatorial; C12 on C10 axial,0.0
2,C1-C2-C3-C4 134°; C8-C10-C12-C13 -15°; C12-C13-C14-C15 16°; C2 on C3 equatorial; Br5 on C4 equatorial; Cl9 on C8 axial; Br11 on C10 equatorial; C12 on C10 axial,5.6
3,C1-C2-C3-C4 -24°; C8-C10-C12-C13 -131°; C12-C13-C14-C15 179°; C2 on C3 equatorial; Br5 on C4 equatorial; Cl9 on C8 axial; Br11 on C10 equatorial; C12 on C10 axial,5.8
4,C1-C2-C3-C4 -119°; C8-C10-C12-C13 -66°; C12-C13-C14-C15 13°; C2 on C3 equatorial; Br5 on C4 equatorial; Cl9 on C8 axial; Br11 on C10 equatorial; C12 on C10 axial,14.1
5,C1-C2-C3-C4 -118°; C8-C10-C12-C13 -67°; C12-C13-C14-C15 -6°; C2 on C3 equatorial; Br5 on C4 equatorial; Cl9 on C8 axial; Br11 on C10 equatorial; C12 on C10 axial,14.1